**Heats of reaction, calculated (gas phase, 298.15 K, from a machine-learned potential, ±3 kJ/mol)**

reaction,type,ΔH (kJ/mol),ΔG (kJ/mol),log10 K
C=CC(OC=Cc1ccc([N+](=O)[O-])cc1)C(N)=O + ClCl → C=CC(OC=Cc1ccc([N+](=O)[O-])cc1Cl)C(N)=O + Cl,chlorination of the aromatic ring,-112,-108,19.0
C=CC(OC=Cc1ccc([N+](=O)[O-])cc1)C(N)=O + O → NC(=O)C(CCO)OC=Cc1ccc([N+](=O)[O-])cc1,addition of water to the C=C bond,-44,4,-0.8
CCc1cccc(NC(C)=O)c1 + O[N+](=O)[O-] → CCc1cc(NC(C)=O)cc([N+](=O)[O-])c1 + O,nitration of the aromatic ring with nitric acid,-130,-124,21.7
CCc1cccc(NC(C)=O)c1 + O[N+](=O)[O-] → CCc1cc(NC(C)=O)ccc1[N+](=O)[O-] + O,nitration of the aromatic ring with nitric acid,-121,-114,19.9
C#CC1CCCC(C(F)(F)F)C1 + ClCl → C#CC1CCCC(Cl)(C(F)(F)F)C1 + Cl,chlorination of a saturated carbon,-115,-111,19.5
C#CC1CCCC(C(F)(F)F)C1 + C → C#CC1CCCC(C)C1 + FC(F)F,exchange of groups with methane,40,32,-5.5
C=CC(SC=CC(=C)C)P(C)C + Cl → C=C(C)C=CSC(CCCl)P(C)C,addition of hydrogen chloride to the C=C bond,-63,-16,2.7
C=CC(SC=CC(=C)C)P(C)C + O → C=C(C)C=CSC(CCO)P(C)C,addition of water to the C=C bond,-38,11,-1.9
C=Cc1cc(C2CC2)[nH]n1 + O → CC(O)c1cc(C2CC2)[nH]n1,addition of water to the C=C bond,-41,6,-1.0
C=Cc1cc(C2CC2)[nH]n1 + O → OCCc1cc(C2CC2)[nH]n1,addition of water to the C=C bond,-35,13,-2.3
C#CCCC=C=CC(C)C + [H][H] → C#CCCCC=CC(C)C,hydrogenation of the C=C bond,-165,-126,22.1
C#CCCC=C=CC(C)C + Br → C#CCCCC(Br)=CC(C)C,addition of hydrogen bromide to the C=C bond,-122,-73,12.8
CSCC(C)COC(C)=O + ClCl → CC(=O)OCC(C)CSCCl + Cl,chlorination of a saturated carbon,-121,-116,20.3
CSCC(C)COC(C)=O + ClCl → CSCC(C)C(Cl)OC(C)=O + Cl,chlorination of a saturated carbon,-128,-125,21.9